**Geometry, calculated (isolated molecules, Å, at the energy minimum)**

14
C3H8O2S
C -0.54 -0.25 0.54
O -0.31 0.86 -1.64
H -0.65 -1.44 -1.48
C 0.91 -0.11 1.00
H 1.13 -0.86 1.76
H -2.03 0.81 -0.60
H 1.05 0.88 1.44
S -0.82 -1.88 -0.23
H 0.63 0.79 -1.45
H -0.79 1.83 0.13
C -0.97 0.88 -0.39
O 1.82 -0.19 -0.08
H -1.18 -0.22 1.43
H 1.74 -1.09 -0.44
SMILES: OCC(S)CO

26
C12H13N
C -0.70 0.79 1.97
H 1.08 -0.21 1.30
N -2.41 0.97 5.03
H 1.58 -1.04 -3.90
H 2.14 -3.43 -2.07
C -1.08 1.45 -0.71
H 2.87 -3.08 -3.73
C -1.99 1.87 0.25
H 1.07 0.91 -2.20
H 1.99 0.08 -0.95
H -0.19 -0.64 3.50
C -0.42 0.43 3.41
C -1.53 0.72 4.32
C 0.04 0.69 -0.34
H -0.45 -1.07 -2.35
H -1.23 1.71 -1.75
C 0.21 0.37 1.00
H 0.50 -1.90 -1.14
C -1.81 1.54 1.59
C 1.00 0.18 -1.38
H -2.85 2.45 -0.04
C 2.20 -2.78 -2.94
H -2.52 1.86 2.33
C 1.49 -1.66 -3.02
C 0.56 -1.17 -1.95
H 0.45 0.97 3.77
SMILES: C=CCCc1cccc(CC#N)c1

43
C16H24N2S
H 0.89 1.87 -0.60
H -1.92 2.16 -1.74
C 0.72 -0.93 -0.79
H -0.75 0.20 0.31
S 0.33 -2.36 3.54
H 0.42 1.43 -2.23
H 0.71 -4.72 3.32
C -0.17 -4.09 3.50
H -1.44 2.60 -0.11
C -0.87 4.24 -2.97
H -1.12 -1.93 1.09
H 0.46 7.20 -3.14
C -1.08 2.52 -1.14
H -1.52 -4.26 0.31
C 0.17 -2.35 -0.59
H 0.95 -3.07 -0.83
H 2.65 -1.40 0.03
C -0.74 -4.04 1.04
H -0.66 -2.54 -1.27
H -1.23 -0.21 -1.33
C 0.41 6.00 -1.35
H -0.54 -4.32 4.50
H 1.17 -0.88 -1.79
H -1.38 3.57 -3.64
H 1.66 -2.97 1.65
H 0.10 -4.70 0.80
C -0.29 -2.59 0.85
H 0.92 6.73 -0.74
H -1.54 -5.40 2.50
C -0.00 4.78 -0.82
C 0.84 -2.24 1.81
C 0.15 6.26 -2.69
C -0.38 0.12 -0.72
H 2.22 0.31 0.16
C 0.05 1.50 -1.20
H -2.11 -3.75 2.67
H 0.18 4.55 0.22
N -0.48 5.40 -3.50
H 1.99 -0.64 2.27
C 1.82 -0.70 0.24
C -0.66 3.87 -1.64
C -1.23 -4.36 2.44
N 1.29 -0.88 1.58
SMILES: c1cncc(CCC[C@H]2CN[C@H]3SCCC[C@@H]3C2)c1

43
C16H24N2S
C 1.55 -3.00 3.32
N 0.54 -4.25 1.03
C -0.55 1.00 -1.98
H 1.10 -0.21 -1.30
C -1.88 2.78 -4.07
H -1.24 3.66 -3.99
H 1.70 -0.10 3.45
H -0.39 -1.20 4.14
H -1.72 0.70 -4.53
C 1.20 0.27 1.40
H 1.89 1.11 1.35
H 0.59 0.38 -3.68
H -0.57 1.72 -5.39
C 0.80 0.05 2.86
C -0.14 -1.14 3.08
C -1.34 2.20 -1.48
H 0.33 0.95 3.26
H 1.29 1.51 -1.00
H -0.82 -2.71 0.94
S -2.78 2.55 -2.52
C 0.01 1.25 -3.38
H 1.93 -2.53 4.21
H -2.64 2.98 -4.82
C 0.57 0.69 -0.99
H -0.08 2.62 0.87
H -1.22 1.63 1.80
H -0.69 3.09 -1.52
C 0.47 -2.44 2.63
H -1.25 0.16 -2.01
H 2.93 -4.65 3.37
H 0.71 2.09 -3.33
H 1.76 -0.61 1.05
H -1.08 -0.98 2.54
N -1.84 1.95 -0.14
H -0.63 -0.33 0.45
C 1.57 -4.77 1.71
C 0.02 -3.11 1.50
C -1.05 1.55 -4.43
H -2.43 2.73 0.15
C 2.10 -4.18 2.85
C -0.76 1.75 0.82
H 1.99 -5.68 1.31
C 0.05 0.52 0.44
SMILES: c1cncc(CCC[C@H]2CN[C@@H]3SCCC[C@H]3C2)c1

43
C16H24N2S
C -2.18 -0.76 1.57
H 2.16 -0.77 0.81
H -1.02 0.80 -1.91
C 2.49 -0.79 -4.70
C -0.19 -0.39 3.14
H 1.84 -2.55 -3.65
H 0.36 0.42 3.65
C -2.42 -1.94 3.79
H -3.23 -2.61 1.92
N 0.70 -1.13 2.25
H -3.16 -0.30 1.45
C 1.48 1.18 -4.18
H 2.00 0.53 2.00
H 0.03 -0.21 -0.17
H -1.38 1.64 0.64
S -0.83 -1.40 4.49
H -1.79 -0.94 0.57
H -0.30 2.94 -0.86
H 1.40 2.25 -4.37
H 2.06 1.00 -0.90
H -1.48 -2.74 2.05
C 0.49 0.54 0.48
C -0.62 1.22 1.30
H -3.19 -1.22 4.06
C 0.65 0.60 -3.21
H -0.86 2.09 -3.08
H -2.64 -2.88 4.28
C -0.29 1.45 -2.41
H -0.17 2.06 1.85
C -1.28 0.26 2.30
N 2.38 0.52 -4.91
C -2.33 -2.10 2.29
C 1.71 -1.48 -3.77
C 0.78 -0.77 -3.02
H -1.90 0.85 2.98
C 1.27 1.54 -0.37
H 1.77 2.25 0.29
C 1.44 -0.20 1.41
H 0.16 -1.28 -2.30
H 3.23 -1.31 -5.29
H 1.33 -1.69 2.81
H 1.09 3.01 -1.92
C 0.43 2.32 -1.38
SMILES: c1cncc(CCC[C@H]2CN[C@@H]3SCCC[C@@H]3C2)c1

20
C10H6N4
C -1.45 2.56 -2.38
N 0.18 -0.49 -1.37
C 0.70 -1.12 2.24
C 0.28 -0.43 1.06
C -0.83 1.35 -2.51
H -0.56 1.31 2.02
C 1.31 -2.32 2.11
N 1.16 -2.27 -0.31
N -1.35 2.61 -0.08
C -0.72 1.39 -0.12
H 1.64 -2.89 2.97
N -1.70 3.18 -1.18
C -0.35 0.80 1.09
C -0.43 0.70 -1.32
C 1.51 -2.85 0.80
H -0.65 0.89 -3.47
C 0.53 -1.05 -0.21
H -1.78 3.12 -3.24
H 0.51 -0.67 3.20
H 2.00 -3.81 0.70
SMILES: c1cnc2nc3ccnnc3cc2c1